**Isomers (computed, isolated molecules, 298.15 K, ±0.3 kcal/mol)**

**C6H11NO2**

| isomer | relative enthalpy (kcal/mol) |
| --- | --- |
| CC(=O)N1CCOCC1 | 0.0 |
| CC(=O)[C@H]1CNCCO1 | 12.3 |
| C=CN1CCO[C@H](O)C1 | 21.9 |
| C=C[C@H]1CN(O)CCO1 | 56.0 |

**C11H12O**

| isomer | relative enthalpy (kcal/mol) |
| --- | --- |
| C#CCC(=C)CO/C=C/C#CC | 0.0 |
| C#CCC(=C)CO/C=C\C#CC | 0.4 |

**C18H36N4S**

| isomer | relative enthalpy (kcal/mol) |
| --- | --- |
| CC(C)[C@H](CC[C@H]1NC[C@@H]2CCNCC[C@H]2S1)N[C@@H]1CCCN1 | 0.0 |
| CC(C)[C@H](CC[C@H]1NC[C@H]2CCNCC[C@@H]2S1)N[C@H]1CCCN1 | 0.8 |
| CC(C)[C@H](CC[C@H]1NC[C@@H]2CCNCC[C@@H]2S1)N[C@H]1CCCN1 | 0.9 |
| CC(C)[C@H](CC[C@H]1NC[C@H]2CCNCC[C@H]2S1)N[C@@H]1CCCN1 | 5.7 |